## Enthalpies of isomers of C6H10N2O2 (computed, gas phase, 298.15 K, ±0.009 eV)

isomer: relative enthalpy (eV)
CC(=O)NCC(=O)/C=C\N: 0.000
CC(=O)NCC(=O)/C=C/N: 0.195